Relaxed molecules: calculated positions (Å); atoms in no particular order

27
C9H14O3S
H -1.29 1.67 -1.11
H 2.27 0.36 0.15
C -0.22 -0.72 -1.74
H -1.28 0.28 0.65
C -0.62 -0.58 0.77
C -1.46 -1.83 1.09
O 0.62 -0.15 -2.63
H -0.84 3.39 -1.09
C -1.33 -1.48 2.59
C 1.78 0.39 -1.97
H -0.91 -2.74 0.84
H 2.02 1.35 -2.41
O 1.93 3.05 -0.45
H -0.07 2.30 -2.26
S 0.82 2.15 -0.04
H -1.19 -2.30 3.29
O -1.27 -1.19 -2.06
H 0.05 0.32 2.75
C 0.39 -0.65 -0.35
H -2.45 -1.90 0.65
H 0.82 -1.22 2.29
H 0.96 -1.58 -0.23
C 1.40 0.48 -0.50
C -0.10 -0.63 2.23
H 2.61 -0.30 -2.12
H -2.16 -0.86 2.92
C -0.48 2.38 -1.26

Bonds of each atom but hydrogen, with their lengths:
C3: O7 1.35, O17 1.19, C19 1.52
C5: H4 1.09, C6 1.54, C19 1.51, C24 1.55
C6: C5 1.54, C9 1.55, H11 1.09, H20 1.09
O7: C3 1.35, C10 1.44
C9: C6 1.55, H16 1.09, C24 1.54, H26 1.09
C10: O7 1.44, H12 1.08, C23 1.52, H25 1.09
O13: S15 1.49
S15: O13 1.49, C23 1.83, C27 1.80
O17: C3 1.19
C19: C3 1.52, C5 1.51, H22 1.10, C23 1.52
C23: H2 1.09, C10 1.52, S15 1.83, C19 1.52
C24: C5 1.55, C9 1.54, H18 1.09, H21 1.09
C27: H1 1.09, H8 1.09, H14 1.08, S15 1.80

Double bonds: C3=O17, O13=S15

SMILES: C[S@](=O)[C@@H]1COC(=O)[C@@H]1C1CCC1

Atoms in the order of the SMILES: C27, S15, O13, C23, C10, O7, C3, O17, C19, C5, C24, C9, C6


20
C7H11FO
C -0.09 1.05 -3.44
H 0.02 -2.79 2.43
H 1.34 1.15 0.16
O 0.35 -0.05 2.30
H -0.93 0.39 -3.67
C 0.37 -0.61 1.03
H -1.17 -0.10 -1.08
F 1.46 -1.46 0.93
H -0.51 -2.67 4.20
H 0.58 2.32 -1.83
H -0.05 1.82 -4.20
C -0.19 -2.18 3.30
H -0.18 -0.28 4.22
C -0.35 0.61 -0.99
C 0.50 0.48 0.02
H 0.82 0.46 -3.50
C -0.02 -0.86 3.33
C -0.26 1.66 -2.05
H -0.52 -1.22 0.87
H -1.16 2.27 -2.03

Bonds of each atom but hydrogen, with their lengths:
C1: H5 1.09, H11 1.08, H16 1.09, C18 1.53
O4: C6 1.39, C17 1.36
C6: O4 1.39, F8 1.39, C15 1.49, H19 1.09
F8: C6 1.39
C12: H2 1.08, H9 1.07, C17 1.33
C14: H7 1.09, C15 1.33, C18 1.49
C15: H3 1.08, C6 1.49, C14 1.33
C17: O4 1.36, C12 1.33, H13 1.07
C18: C1 1.53, H10 1.09, C14 1.49, H20 1.09

Double bonds: C12=C17, C14=C15

C6 [C@H]: H19, F8, C15 anticlockwise seen from O4
C15=C14 E: C6 and C18 on opposite sides

SMILES: C=CO[C@H](F)/C=C/CC

Atoms in the order of the SMILES: C12, C17, O4, C6, F8, C15, C14, C18, C1